# Conformers, computed (gas phase, atoms numbered as in the SMILES, hydrogens last, ±0.1 kcal/mol)

## CSc1ccc(S)o1

conformer	shape	energy above the lowest (kcal/mol)
1	C1-S2-C3-C4 -121°; C5-C6-S7-H14 104°	0.00
2	C1-S2-C3-C4 -114°; C5-C6-S7-H14 11°	1.43
3	C1-S2-C3-C4 112°; C5-C6-S7-H14 2°	1.48
4	C1-S2-C3-C4 178°; C5-C6-S7-H14 179°	4.01

14
CSc1ccc(S)o1 conformer 1, 0.00 kcal/mol
C 2.3083 0.4743 -1.2575
S 1.4809 -1.1336 -1.2525
C 0.1502 -0.7799 -0.1998
C -0.2297 -1.3331 0.9848
C -1.4509 -0.6945 1.3530
C -1.7210 0.2100 0.3741
S -3.0629 1.2931 0.1468
O -0.7609 0.1581 -0.5975
H 3.1675 0.3723 -1.9162
H 2.6441 0.7325 -0.2571
H 1.6438 1.2392 -1.6475
H 0.3102 -2.0918 1.5221
H -2.0491 -0.8618 2.2303
H -2.4304 2.4150 0.5169

14
CSc1ccc(S)o1 conformer 2, 1.43 kcal/mol
C 0.6548 -0.3809 -2.6814
S 1.4826 0.7640 -1.5505
C 0.5150 0.5528 -0.1341
C -0.3137 1.3948 0.5369
C -0.7674 0.6970 1.6997
C -0.1892 -0.5319 1.6376
S -0.2456 -1.9659 2.6318
O 0.6016 -0.6457 0.5435
H 1.2030 -0.3329 -3.6196
H -0.3749 -0.0752 -2.8439
H 0.6959 -1.3936 -2.2917
H -0.5652 2.3940 0.2296
H -1.4297 1.0531 2.4679
H -1.2672 -1.5298 3.3741

14
CSc1ccc(S)o1 conformer 3, 1.48 kcal/mol
C -0.4443 1.7711 -2.1185
S -0.4356 2.2011 -0.3606
C -0.0053 0.6768 0.3307
C 1.1130 0.2523 0.9751
C 0.8674 -1.0901 1.4019
C -0.3890 -1.3850 0.9740
S -1.4138 -2.7960 1.0572
O -0.9472 -0.3324 0.3307
H -0.6726 2.6885 -2.6566
H -1.2118 1.0315 -2.3261
H 0.5322 1.4043 -2.4221
H 2.0047 0.8352 1.1209
H 1.5304 -1.7437 1.9393
H -0.5282 -3.5135 1.7540

14
CSc1ccc(S)o1 conformer 4, 4.01 kcal/mol
C -2.4107 -0.3047 0.8503
S -1.7847 1.2831 0.2757
C -0.1563 0.8388 -0.1592
C 0.8567 1.5660 -0.6935
C 1.9716 0.6712 -0.8206
C 1.5465 -0.5278 -0.3557
S 2.3458 -2.0744 -0.2166
O 0.2462 -0.4517 0.0569
H -3.4446 -0.1196 1.1300
H -1.8546 -0.6500 1.7162
H -2.3741 -1.0462 0.0583
H 0.8182 2.6059 -0.9630
H 2.9501 0.8945 -1.2067
H 1.2898 -2.6851 0.3280

## CN(C)[C@@H]1CCCC[C@H]1C(=O)O

conformer	shape	energy above the lowest (kcal/mol)
1	C1-N2-C4-C5 -73°; C8-C9-C10-O11 -115°; C9-C10-O12-H29 179°; N2 on C4 equatorial; C10 on C9 equatorial	0.00
2	C1-N2-C4-C5 -177°; C8-C9-C10-O11 142°; C9-C10-O12-H29 -177°; N2 on C4 axial; C10 on C9 axial	2.21
3	C1-N2-C4-C5 -78°; C8-C9-C10-O11 -8°; C9-C10-O12-H29 -6°; hydrogen bond O12-H···N2 1.80 Å	2.28
4	C1-N2-C4-C5 157°; C8-C9-C10-O11 82°; C9-C10-O12-H29 175°; N2 on C4 equatorial; C10 on C9 equatorial	3.17

## O/C=C/C=C/F

conformer	shape	energy above the lowest (kcal/mol)
1	H7-O1-C2-C3 1°; C2-C3-C4-C5 179°	0.00
2	H7-O1-C2-C3 -179°; C2-C3-C4-C5 -180°	0.79
3	H7-O1-C2-C3 3°; C2-C3-C4-C5 45°	2.25
4	H7-O1-C2-C3 172°; C2-C3-C4-C5 -45°	3.15

11
O/C=C/C=C/F conformer 1, 0.00 kcal/mol
O -0.5752 -2.6700 0.4982
C 0.1661 -1.5613 0.2443
C -0.3023 -0.3181 0.0869
C 0.5707 0.8062 -0.1848
C 0.1176 2.0454 -0.3537
F 0.9553 3.0654 -0.6053
H -1.5034 -2.4251 0.5391
H 1.2186 -1.7966 0.1789
H -1.3688 -0.1337 0.1626
H 1.6371 0.6327 -0.2553
H -0.9158 2.3551 -0.3109

11
O/C=C/C=C/F conformer 2, 0.79 kcal/mol
O -1.4131 0.0144 -2.2834
C -1.1585 0.0359 -0.9440
C 0.0906 -0.0200 -0.4746
C 0.3801 -0.0006 0.9439
C 1.6207 -0.0492 1.4222
F 1.8591 -0.0287 2.7446
H -2.3569 0.0825 -2.4271
H -2.0168 0.0986 -0.2862
H 0.9110 -0.0799 -1.1783
H -0.4409 0.0559 1.6478
H 2.5247 -0.1089 0.8350

11
O/C=C/C=C/F conformer 3, 2.25 kcal/mol
O -0.5903 1.3058 -2.1789
C -0.3205 0.3905 -1.2128
C -0.5050 0.5541 0.1008
C -0.1343 -0.4664 1.0819
C 1.0247 -1.1138 1.0311
F 1.3164 -2.0936 1.9020
H -0.8925 2.1185 -1.7654
H 0.0601 -0.5294 -1.6322
H -0.9577 1.4699 0.4653
H -0.8225 -0.7070 1.8819
H 1.8215 -0.9286 0.3263

11
O/C=C/C=C/F conformer 4, 3.15 kcal/mol
O -2.2633 1.1477 -0.3348
C -1.1755 0.3263 -0.2953
C 0.0649 0.8179 -0.2746
C 1.2439 -0.0377 -0.1503
C 1.3098 -1.0368 0.7232
F 2.3778 -1.8508 0.7764
H -3.0507 0.6218 -0.4746
H -1.3687 -0.7395 -0.2824
H 0.2012 1.8880 -0.3617
H 2.1017 0.1470 -0.7842
H 0.5587 -1.2839 1.4584

## C#CC/N=C/C=C/N

conformer	shape	energy above the lowest (kcal/mol)
1	C2-C3-N4-C5 117°; N4-C5-C6-C7 180°; C6-C7-N8-H15 17°	0.00
2	C2-C3-N4-C5 -117°; N4-C5-C6-C7 180°; C6-C7-N8-H15 156°	0.04
3	C2-C3-N4-C5 119°; N4-C5-C6-C7 2°; C6-C7-N8-H15 -17°	1.91
4	C2-C3-N4-C5 118°; N4-C5-C6-C7 0°; C6-C7-N8-H15 159°	1.97

16
C#CC/N=C/C=C/N conformer 1, 0.00 kcal/mol
C -2.0945 2.6597 -2.4196
C -1.0400 2.1698 -2.1046
C 0.2379 1.5598 -1.7319
N 0.2527 1.1884 -0.3250
C 0.3810 -0.0574 -0.0784
C 0.4171 -0.5765 1.2678
C 0.5457 -1.8960 1.4931
N 0.6651 -2.4952 2.7264
H -3.0236 3.0945 -2.6908
H 0.4279 0.7020 -2.3896
H 1.0328 2.2878 -1.9010
H 0.4676 -0.7931 -0.8894
H 0.3389 0.1340 2.0806
H 0.6208 -2.5782 0.6549
H 0.3884 -1.9439 3.5201
H 0.3820 -3.4557 2.7874

16
C#CC/N=C/C=C/N conformer 2, 0.04 kcal/mol
C -3.2029 -1.2889 2.3410
C -2.2043 -1.5594 1.7239
C -0.9988 -1.8864 0.9596
N -0.0525 -0.7807 0.9772
C 0.2007 -0.2458 -0.1539
C 1.1189 0.8584 -0.2966
C 1.3638 1.3976 -1.5040
N 2.1519 2.4982 -1.7500
H -4.0786 -1.0459 2.8889
H -0.5206 -2.7530 1.4183
H -1.2895 -2.1668 -0.0608
H -0.2757 -0.6081 -1.0749
H 1.5890 1.2388 0.6010
H 0.8726 0.9938 -2.3810
H 2.5422 2.5766 -2.6707
H 2.7838 2.7716 -1.0181

16
C#CC/N=C/C=C/N conformer 3, 1.91 kcal/mol
C -3.7969 0.8768 0.3235
C -2.9342 0.0543 0.4982
C -1.8831 -0.9417 0.7184
N -0.6532 -0.5631 0.0428
C 0.3642 -0.3760 0.7908
C 1.6720 0.0092 0.2857
C 1.8923 0.2266 -1.0238
N 3.1021 0.5289 -1.5938
H -4.5545 1.6022 0.1637
H -1.7381 -1.0759 1.7978
H -2.2199 -1.8953 0.3088
H 0.2876 -0.5000 1.8773
H 2.4749 0.1143 1.0038
H 1.0687 0.1130 -1.7165
H 3.8329 0.8522 -0.9854
H 3.0851 0.9746 -2.4914

16
C#CC/N=C/C=C/N conformer 4, 1.97 kcal/mol
C -1.6756 2.2432 -2.7720
C -1.8063 1.6348 -1.7405
C -1.9624 0.9106 -0.4769
N -0.8117 0.0628 -0.2125
C -0.1440 0.3373 0.8405
C 1.0298 -0.4076 1.2656
C 1.4966 -1.4588 0.5667
N 2.6313 -2.1725 0.8547
H -1.5560 2.7742 -3.6830
H -2.8481 0.2770 -0.5473
H -2.1356 1.6348 0.3291
H -0.4418 1.1716 1.4863
H 1.5281 -0.0813 2.1695
H 0.9758 -1.7585 -0.3333
H 2.6961 -3.0998 0.4796
H 3.0236 -2.0678 1.7735

## C#CC/N=C\C=C/N

conformer	shape	energy above the lowest (kcal/mol)
1	C2-C3-N4-C5 75°; N4-C5-C6-C7 177°; C6-C7-N8-H15 159°	0.00
2	C2-C3-N4-C5 -75°; N4-C5-C6-C7 -175°; C6-C7-N8-H15 161°	0.05
3	C2-C3-N4-C5 -177°; N4-C5-C6-C7 178°; C6-C7-N8-H15 -18°	0.76
4	C2-C3-N4-C5 119°; N4-C5-C6-C7 -51°; C6-C7-N8-H15 -14°	1.16

16
C#CC/N=C\C=C/N conformer 1, 0.00 kcal/mol
C -1.9678 2.1119 1.4641
C -1.0138 1.4382 1.7617
C 0.1359 0.6022 2.1140
N -0.0029 -0.7772 1.6381
C 0.1664 -0.9817 0.3840
C 0.4471 -0.0215 -0.6635
C 0.6668 -0.3679 -1.9508
N 0.7467 -1.6348 -2.4738
H -2.8121 2.7030 1.2108
H 0.2212 0.5671 3.1982
H 1.0490 1.0657 1.7287
H 0.0751 -2.0257 0.0874
H 0.4570 1.0316 -0.4321
H 0.8546 0.4123 -2.6761
H 0.5897 -1.7248 -3.4598
H 0.3871 -2.3984 -1.9310

16
C#CC/N=C\C=C/N conformer 2, 0.05 kcal/mol
C 2.6369 -1.8920 0.3562
C 2.3926 -0.7497 0.0599
C 2.0761 0.6379 -0.2847
N 1.1291 1.2496 0.6525
C -0.0978 0.8887 0.5594
C -0.6928 -0.0801 -0.3386
C -2.0219 -0.3121 -0.4076
N -3.0120 0.2754 0.3404
H 2.8565 -2.8958 0.6218
H 1.6985 0.6757 -1.3109
H 2.9921 1.2240 -0.2535
H -0.7630 1.3796 1.2684
H -0.0572 -0.6846 -0.9659
H -2.3847 -1.0730 -1.0856
H -3.9446 0.2182 -0.0220
H -2.8078 1.1382 0.8102

16
C#CC/N=C\C=C/N conformer 3, 0.76 kcal/mol
C 4.0937 -1.1068 -1.0483
C 2.9775 -0.6827 -0.8908
C 1.6223 -0.1558 -0.7313
N 1.0305 -0.5926 0.5310
C -0.1823 -0.2396 0.7479
C -1.0601 0.5469 -0.0958
C -2.3466 0.8193 0.2164
N -3.0206 0.4608 1.3561
H 5.0761 -1.4860 -1.1775
H 1.0168 -0.4880 -1.5798
H 1.6635 0.9364 -0.7750
H -0.5846 -0.5802 1.7004
H -0.6886 0.9527 -1.0232
H -2.9331 1.4239 -0.4622
H -2.6426 -0.2763 1.9224
H -4.0217 0.4681 1.3096

16
C#CC/N=C\C=C/N conformer 4, 1.16 kcal/mol
C -1.4815 0.8684 2.5234
C -0.4400 0.6291 1.9658
C 0.8054 0.3111 1.2640
N 0.8739 -1.1189 0.9745
C 0.9429 -1.5008 -0.2444
C 0.8709 -0.7469 -1.5020
C -0.0700 0.1471 -1.8678
N -1.0876 0.6568 -1.1074
H -2.3879 1.0809 3.0332
H 1.6395 0.5358 1.9299
H 0.8994 0.9454 0.3790
H 1.0960 -2.5720 -0.3703
H 1.5610 -1.0571 -2.2740
H -0.0337 0.5469 -2.8724
H -1.3244 0.2144 -0.2350
H -1.8639 1.0597 -1.5963

## C#CC/N=C\C=C\N

conformer	shape	energy above the lowest (kcal/mol)
1	C2-C3-N4-C5 73°; N4-C5-C6-C7 178°; C6-C7-N8-H15 -17°	0.00
2	C2-C3-N4-C5 73°; N4-C5-C6-C7 178°; C6-C7-N8-H15 16°	0.08
3	C2-C3-N4-C5 -178°; N4-C5-C6-C7 180°; C6-C7-N8-H15 160°	1.06
4	C2-C3-N4-C5 -93°; N4-C5-C6-C7 32°; C6-C7-N8-H15 -156°	3.39
5	C2-C3-N4-C5 156°; N4-C5-C6-C7 28°; C6-C7-N8-H15 -15°	5.18

16
C#CC/N=C\C=C\N conformer 1, 0.00 kcal/mol
C 2.8609 0.8314 -0.7295
C 2.2216 -0.1846 -0.8404
C 1.4347 -1.4148 -0.9562
N 0.8619 -1.8499 0.3201
C -0.1250 -1.1713 0.7732
C -0.7547 0.0097 0.2197
C -1.8191 0.5479 0.8457
N -2.5456 1.6275 0.4143
H 3.4349 1.7179 -0.6262
H 2.0837 -2.2112 -1.3149
H 0.6551 -1.2689 -1.7106
H -0.5481 -1.5290 1.7115
H -0.3590 0.4727 -0.6744
H -2.1962 0.0848 1.7498
H -2.1229 2.2143 -0.2832
H -3.0820 2.1235 1.1009

16
C#CC/N=C\C=C\N conformer 2, 0.08 kcal/mol
C 1.8544 -1.8750 1.6088
C 1.7707 -0.6820 1.4582
C 1.6665 0.7650 1.2559
N 1.7025 1.1511 -0.1570
C 0.6600 0.8931 -0.8547
C -0.5699 0.2411 -0.4544
C -1.5729 0.1126 -1.3445
N -2.7563 -0.5460 -1.1346
H 1.9376 -2.9249 1.7387
H 0.7549 1.1279 1.7411
H 2.5073 1.2469 1.7509
H 0.7036 1.2095 -1.8965
H -0.6717 -0.1688 0.5415
H -1.4511 0.5074 -2.3462
H -3.0049 -0.7552 -0.1843
H -3.5307 -0.3027 -1.7229

16
C#CC/N=C\C=C\N conformer 3, 1.06 kcal/mol
C 0.9069 -1.1040 -4.1613
C 0.6239 -0.8757 -3.0130
C 0.2812 -0.6301 -1.6120
N 0.3301 0.7951 -1.2960
C 0.0778 1.1181 -0.0836
C -0.2517 0.2619 1.0393
C -0.4754 0.8112 2.2497
N -0.8559 0.1432 3.3825
H 1.1560 -1.2920 -5.1754
H 0.9774 -1.1919 -0.9814
H -0.7187 -1.0321 -1.4218
H 0.1177 2.1839 0.1390
H -0.3226 -0.8101 0.9108
H -0.4035 1.8861 2.3656
H -0.6941 0.5916 4.2640
H -0.7491 -0.8552 3.3934

16
C#CC/N=C\C=C\N conformer 4, 3.39 kcal/mol
C -0.8062 -1.6506 -2.3033
C -0.0471 -0.7652 -1.9977
C 0.8680 0.3053 -1.5982
N 1.9011 -0.1726 -0.6859
C 1.7069 -0.0841 0.5772
C 0.5719 0.3874 1.3659
C -0.7313 0.2982 1.0328
N -1.7693 0.7708 1.8001
H -1.4622 -2.4359 -2.5860
H 1.3704 0.6761 -2.4907
H 0.2869 1.1295 -1.1695
H 2.5575 -0.3990 1.1792
H 0.8248 0.7693 2.3497
H -1.0428 -0.1606 0.1048
H -2.6637 0.3373 1.6631
H -1.5650 0.9941 2.7586